Reaction enthalpies from bond strengths (computed, gas phase, 298.15 K, bond dissociation enthalpies in kcal/mol, from a machine-learned potential, ±0.5 kcal/mol):

N#CCC1C=COC1 + ammonia (N) -> NC1C=COC1 + acetonitrile (CC#N)
Broken: C-C in N#CCC1C=COC1 66.0, N-H in ammonia (N) 107.2
Formed: C-N in NC1C=COC1 69.9, C-H in acetonitrile (CC#N) 96.3
ΔH = 173.2 - 166.2 = 7.0 kcal/mol

NCC1C=COC1 + bromine (BrBr) -> BrC1C=COC1 + NCBr
Broken: C-C in NCC1C=COC1 65.4, Br-Br in bromine (BrBr) 46.0
Formed: C-Br in BrC1C=COC1 54.9, C-Br in NCBr 68.1
ΔH = 111.4 - 123.0 = -11.6 kcal/mol

O=C(O)CC1C=COC1 + chlorine (ClCl) -> hydrogen chloride (Cl) + O=C(O)CC1(Cl)C=COC1
Broken: H-C in O=C(O)CC1C=COC1 82.7, Cl-Cl in chlorine (ClCl) 57.8
Formed: H-Cl in hydrogen chloride (Cl) 103.0, C-Cl in O=C(O)CC1(Cl)C=COC1 68.5
ΔH = 140.5 - 171.5 = -31.0 kcal/mol

O=CC1C=COC1 + hydrogen sulfide (S) -> O=CS + C1=COCC1
Broken: C-C in O=CC1C=COC1 65.4, S-H in hydrogen sulfide (S) 90.9
Formed: C-S in O=CS 73.9, C-H in C1=COCC1 82.3
ΔH = 156.3 - 156.2 = 0.1 kcal/mol

O=[N+]([O-])C1C=COC1 + hydrogen sulfide (S) -> SC1C=COC1 + O=[NH+][O-]
Broken: C-N in O=[N+]([O-])C1C=COC1 44.6, S-H in hydrogen sulfide (S) 90.9
Formed: C-S in SC1C=COC1 58.0, N-H in O=[NH+][O-] 70.4
ΔH = 135.5 - 128.4 = 7.1 kcal/mol